## Electron affinities of radicals, calculated (gas phase, 298.15 K, from a machine-learned potential, ±0.5 kcal/mol)

{"radical": "c1occ2c1CCC[N]2", "anion": "c1occ2c1CCC[N-]2", "electron_affinity_kcal_per_mol": 23.5}